Proton affinities, calculated (gas phase, 298.15 K, from a machine-learned potential, ±2 kJ/mol)

C=CC=CC=CN

{"ion_formed": "C=CC=CC=C[NH3+]", "atom": "N", "proton_affinity_kj_per_mol": 878.8}

O=Cc1cc(C=O)on1

{"ion_formed": "O=Cc1cc(C=O)o[nH+]1", "atom": "N", "proton_affinity_kj_per_mol": 793.5}
{"ion_formed": "O=Cc1cc(C=[OH+])on1", "atom": "O", "proton_affinity_kj_per_mol": 758.0}
{"ion_formed": "O=Cc1cc(C=[OH+])no1", "atom": "O", "proton_affinity_kj_per_mol": 754.3}

O=C(O)Nc1ccc(Cl)cc1

{"ion_formed": "OC(=[OH+])Nc1ccc(Cl)cc1", "atom": "O", "proton_affinity_kj_per_mol": 841.0}

CC(=O)Nc1nc(C(N)=O)c[nH]1

{"ion_formed": "CC(=O)Nc1[nH]cc(C(N)=O)[nH+]1", "atom": "N", "proton_affinity_kj_per_mol": 937.2}
{"ion_formed": "CC(=O)Nc1nc(C(N)=[OH+])c[nH]1", "atom": "O", "proton_affinity_kj_per_mol": 927.6}
{"ion_formed": "CC(=[OH+])Nc1nc(C(N)=O)c[nH]1", "atom": "O", "proton_affinity_kj_per_mol": 872.7}

C=CSC(Cl)C=C

{"ion_formed": "C=C[SH+]C(Cl)C=C", "atom": "S", "proton_affinity_kj_per_mol": 809.7}

COC(=O)CC(C)S(C)(=O)=O

{"ion_formed": "COC(=[OH+])CC(C)S(C)(=O)=O", "atom": "O", "proton_affinity_kj_per_mol": 886.2}

CNc1c(C=O)ccc(C(F)F)c1F

{"ion_formed": "C[NH2+]c1c(C=O)ccc(C(F)F)c1F", "atom": "N", "proton_affinity_kj_per_mol": 895.4}
{"ion_formed": "CNc1c(C=[OH+])ccc(C(F)F)c1F", "atom": "O", "proton_affinity_kj_per_mol": 854.0}

CCC=CO

{"ion_formed": "CCC=C[OH2+]", "atom": "O", "proton_affinity_kj_per_mol": 748.3}

CS(=O)(=O)N1CCC(CO)CC1

{"ion_formed": "CS(=O)(=[OH+])N1CCC(CO)CC1", "atom": "O", "proton_affinity_kj_per_mol": 866.2}

N#CC(=O)C(=O)c1cccs1

{"ion_formed": "N#CC(=O)C(=[OH+])c1cccs1", "atom": "O", "proton_affinity_kj_per_mol": 814.3}
{"ion_formed": "[NH+]#CC(=O)C(=O)c1cccs1", "atom": "N", "proton_affinity_kj_per_mol": 773.6}

C#Cc1c[nH]c(C(F)(F)F)n1

{"ion_formed": "C#Cc1c[nH]c(C(F)(F)F)[nH+]1", "atom": "N", "proton_affinity_kj_per_mol": 892.8}